# Bond dissociation enthalpy by substituent (calculated, isolated molecules, 298.15 K, from a machine-learned potential, ±2 kJ/mol)

{"substituent": "phenyl", "molecule": "CC(=O)OC(O)C(=O)OCc1ccccc1", "product": "CC(=O)OC(O)C([O])=O + [CH2]c1ccccc1", "bond_dissociation_enthalpy_kj_per_mol": 327.8}
{"substituent": "methylthio", "molecule": "CSCOC(=O)C(O)OC(C)=O", "product": "[CH2]SC + CC(=O)OC(O)C([O])=O", "bond_dissociation_enthalpy_kj_per_mol": 346.2}
{"substituent": "acetyl", "molecule": "CC(=O)COC(=O)C(O)OC(C)=O", "product": "[CH2]C(C)=O + CC(=O)OC(O)C([O])=O", "bond_dissociation_enthalpy_kj_per_mol": 349.4}
{"substituent": "carboxy", "molecule": "CC(=O)OC(O)C(=O)OCC(=O)O", "product": "CC(=O)OC(O)C([O])=O + [CH2]C(=O)O", "bond_dissociation_enthalpy_kj_per_mol": 349.9}
{"substituent": "chloro", "molecule": "CC(=O)OC(O)C(=O)OCCl", "product": "CC(=O)OC(O)C([O])=O + [CH2]Cl", "bond_dissociation_enthalpy_kj_per_mol": 363.2}
{"substituent": "nitro", "molecule": "CC(=O)OC(O)C(=O)OC[N+](=O)[O-]", "product": "CC(=O)OC(O)C([O])=O + [CH2][N+](=O)[O-]", "bond_dissociation_enthalpy_kj_per_mol": 367.7}
{"substituent": "acetamido", "molecule": "CC(=O)NCOC(=O)C(O)OC(C)=O", "product": "[CH2]NC(C)=O + CC(=O)OC(O)C([O])=O", "bond_dissociation_enthalpy_kj_per_mol": 372.6}
{"substituent": "methylsulfonyl", "molecule": "CC(=O)OC(O)C(=O)OCS(C)(=O)=O", "product": "CC(=O)OC(O)C([O])=O + [CH2]S(C)(=O)=O", "bond_dissociation_enthalpy_kj_per_mol": 377.3}
{"substituent": "methyl", "molecule": "CCOC(=O)C(O)OC(C)=O", "product": "[CH2]C + CC(=O)OC(O)C([O])=O", "bond_dissociation_enthalpy_kj_per_mol": 384.7}
{"substituent": "aminomethyl", "molecule": "CC(=O)OC(O)C(=O)OCCN", "product": "CC(=O)OC(O)C([O])=O + [CH2]CN", "bond_dissociation_enthalpy_kj_per_mol": 389.1}
{"substituent": "benzyl", "molecule": "CC(=O)OC(O)C(=O)OCCc1ccccc1", "product": "CC(=O)OC(O)C([O])=O + [CH2]Cc1ccccc1", "bond_dissociation_enthalpy_kj_per_mol": 389.3}
{"substituent": "fluoro", "molecule": "CC(=O)OC(O)C(=O)OCF", "product": "CC(=O)OC(O)C([O])=O + [CH2]F", "bond_dissociation_enthalpy_kj_per_mol": 395.5}

{"substituent": "tert-butyl", "molecule": "COC1CCN(C(C)(C)C)C(=O)C1", "product": "COC1C[CH]N(C(C)(C)C)C(=O)C1 + [H]", "bond_dissociation_enthalpy_kj_per_mol": 380.8}
{"substituent": "benzyl", "molecule": "COC1CCN(Cc2ccccc2)C(=O)C1", "product": "COC1C[CH]N(Cc2ccccc2)C(=O)C1 + [H]", "bond_dissociation_enthalpy_kj_per_mol": 384.0}
{"substituent": "mercapto", "molecule": "COC1CCN(S)C(=O)C1", "product": "COC1C[CH]N(S)C(=O)C1 + [H]", "bond_dissociation_enthalpy_kj_per_mol": 387.1}
{"substituent": "methylthio", "molecule": "COC1CCN(SC)C(=O)C1", "product": "COC1C[CH]N(SC)C(=O)C1 + [H]", "bond_dissociation_enthalpy_kj_per_mol": 388.3}
{"substituent": "vinyl", "molecule": "C=CN1CCC(OC)CC1=O", "product": "C=CN1[CH]CC(OC)CC1=O + [H]", "bond_dissociation_enthalpy_kj_per_mol": 391.0}
{"substituent": "acetoxy", "molecule": "COC1CCN(OC(C)=O)C(=O)C1", "product": "COC1C[CH]N(OC(C)=O)C(=O)C1 + [H]", "bond_dissociation_enthalpy_kj_per_mol": 392.3}
{"substituent": "ethynyl", "molecule": "C#CN1CCC(OC)CC1=O", "product": "C#CN1[CH]CC(OC)CC1=O + [H]", "bond_dissociation_enthalpy_kj_per_mol": 393.2}
{"substituent": "chloro", "molecule": "COC1CCN(Cl)C(=O)C1", "product": "COC1C[CH]N(Cl)C(=O)C1 + [H]", "bond_dissociation_enthalpy_kj_per_mol": 393.6}
{"substituent": "formyl", "molecule": "COC1CCN(C=O)C(=O)C1", "product": "COC1C[CH]N(C=O)C(=O)C1 + [H]", "bond_dissociation_enthalpy_kj_per_mol": 394.2}
{"substituent": "acetyl", "molecule": "COC1CCN(C(C)=O)C(=O)C1", "product": "COC1C[CH]N(C(C)=O)C(=O)C1 + [H]", "bond_dissociation_enthalpy_kj_per_mol": 394.4}
{"substituent": "cyano", "molecule": "COC1CCN(C#N)C(=O)C1", "product": "COC1C[CH]N(C#N)C(=O)C1 + [H]", "bond_dissociation_enthalpy_kj_per_mol": 395.6}
{"substituent": "fluoro", "molecule": "COC1CCN(F)C(=O)C1", "product": "COC1C[CH]N(F)C(=O)C1 + [H]", "bond_dissociation_enthalpy_kj_per_mol": 399.5}

{"substituent": "vinyl", "molecule": "C=CCOC(=O)C(N)C=C", "product": "C=CCO[C]=O + C=C[CH]N", "bond_dissociation_enthalpy_kj_per_mol": 296.7}
{"substituent": "ethynyl", "molecule": "C#CC(N)C(=O)OCC=C", "product": "C#C[CH]N + C=CCO[C]=O", "bond_dissociation_enthalpy_kj_per_mol": 303.1}
{"substituent": "cyano", "molecule": "C=CCOC(=O)C(N)C#N", "product": "C=CCO[C]=O + N#C[CH]N", "bond_dissociation_enthalpy_kj_per_mol": 305.7}
{"substituent": "methylsulfonyl", "molecule": "C=CCOC(=O)C(N)S(C)(=O)=O", "product": "C=CCO[C]=O + CS(=O)(=O)[CH]N", "bond_dissociation_enthalpy_kj_per_mol": 341.6}
{"substituent": "trifluoromethyl", "molecule": "C=CCOC(=O)C(N)C(F)(F)F", "product": "C=CCO[C]=O + N[CH]C(F)(F)F", "bond_dissociation_enthalpy_kj_per_mol": 344.1}
{"substituent": "mercapto", "molecule": "C=CCOC(=O)C(N)S", "product": "C=CCO[C]=O + N[CH]S", "bond_dissociation_enthalpy_kj_per_mol": 348.3}
{"substituent": "cyclopropyl", "molecule": "C=CCOC(=O)C(N)C1CC1", "product": "C=CCO[C]=O + N[CH]C1CC1", "bond_dissociation_enthalpy_kj_per_mol": 357.0}
{"substituent": "aminomethyl", "molecule": "C=CCOC(=O)C(N)CN", "product": "C=CCO[C]=O + N[CH]CN", "bond_dissociation_enthalpy_kj_per_mol": 357.6}
{"substituent": "methoxy", "molecule": "C=CCOC(=O)C(N)OC", "product": "C=CCO[C]=O + CO[CH]N", "bond_dissociation_enthalpy_kj_per_mol": 359.4}
{"substituent": "methyl", "molecule": "C=CCOC(=O)C(C)N", "product": "C=CCO[C]=O + C[CH]N", "bond_dissociation_enthalpy_kj_per_mol": 361.3}
{"substituent": "acetoxy", "molecule": "C=CCOC(=O)C(N)OC(C)=O", "product": "C=CCO[C]=O + CC(=O)O[CH]N", "bond_dissociation_enthalpy_kj_per_mol": 366.8}
{"substituent": "fluoro", "molecule": "C=CCOC(=O)C(N)F", "product": "C=CCO[C]=O + N[CH]F", "bond_dissociation_enthalpy_kj_per_mol": 375.3}